Geometry (calculated, isolated molecules, Å, at the energy minimum)

Cc1scc2c(O)nc(NC(=O)c3cocn3)c(Cl)c12, C12H8ClN3O3S:

Rotational constants (GHz): 0.667, 0.152, 0.129

28
C12H8ClN3O3S
C -1.034 -1.707 3.798
C 0.288 -1.629 3.097
S 1.628 -2.461 3.757
C 2.702 -1.994 2.538
C 2.048 -1.205 1.619
C 2.578 -0.595 0.442
O 3.889 -0.772 0.202
N 1.869 0.099 -0.383
C 0.533 0.288 -0.112
N -0.134 1.036 -1.090
C -1.227 0.585 -1.780
O -1.835 -0.437 -1.541
C -1.620 1.491 -2.880
C -2.693 1.376 -3.693
O -2.667 2.419 -4.569
C -1.558 3.114 -4.230
N -0.895 2.624 -3.242
C -0.084 -0.170 1.017
Cl -1.700 0.286 1.389
C 0.665 -0.987 1.927
H -1.803 -2.099 3.136
H -1.357 -0.725 4.139
H -0.961 -2.362 4.664
H 3.733 -2.299 2.534
H 4.078 -0.311 -0.623
H 0.395 1.769 -1.538
H -3.499 0.673 -3.771
H -1.341 3.994 -4.808

COC[C@H]1C=CCC[C@H]1c1ccc(OC)cc1, C15H20O2:

Rotational constants (GHz): 0.912, 0.260, 0.233

37
C15H20O2
C -0.664 -2.890 1.828
O 0.116 -2.407 0.760
C 1.018 -1.415 1.199
C 1.817 -0.856 0.031
C 2.725 -1.899 -0.559
C 2.652 -2.331 -1.819
C 1.614 -1.857 -2.793
C 0.452 -1.177 -2.081
C 0.977 -0.161 -1.066
C -0.091 0.731 -0.482
C -1.391 0.279 -0.228
C -2.340 1.107 0.347
C -2.013 2.420 0.689
O -3.015 3.155 1.247
C -2.704 4.487 1.602
C -0.729 2.893 0.446
C 0.212 2.043 -0.137
H -1.324 -3.656 1.430
H -0.034 -3.330 2.608
H -1.263 -2.089 2.272
H 0.466 -0.607 1.694
H 1.712 -1.846 1.934
H 2.450 -0.085 0.486
H 3.485 -2.306 0.099
H 3.371 -3.064 -2.166
H 1.254 -2.703 -3.382
H 2.076 -1.166 -3.507
H -0.193 -0.673 -2.803
H -0.142 -1.932 -1.568
H 1.675 0.489 -1.604
H -1.660 -0.738 -0.475
H -3.345 0.758 0.538
H -3.612 4.904 2.024
H -1.907 4.522 2.347
H -2.408 5.071 0.729
H -0.448 3.906 0.692
H 1.208 2.424 -0.329

C=C[C@@H](C[C@@H](C=C)N(C)C)c1cccs1, C13H19NS:

Rotational constants (GHz): 0.754, 0.367, 0.327

34
C13H19NS
C 2.599 -0.898 -2.921
C 1.608 -1.355 -2.159
C 0.641 -0.525 -1.353
C 0.550 -1.072 0.080
C -0.533 -0.387 0.911
C -1.902 -0.658 0.345
C -2.758 0.295 -0.022
N -0.390 -0.737 2.330
C -1.170 0.150 3.175
C -0.703 -2.121 2.641
C 0.933 0.945 -1.380
C 0.244 1.918 -2.047
C 0.774 3.224 -1.846
C 1.860 3.217 -1.020
S 2.242 1.632 -0.491
H 3.233 -1.582 -3.467
H 2.801 0.159 -3.020
H 1.445 -2.427 -2.094
H -0.347 -0.643 -1.810
H 1.508 -0.945 0.589
H 0.357 -2.146 0.020
H -0.359 0.691 0.857
H -2.193 -1.699 0.241
H -2.493 1.342 0.061
H -3.736 0.059 -0.418
H -0.942 -0.063 4.219
H -0.898 1.184 2.968
H -2.254 0.042 3.030
H -0.108 -2.794 2.027
H -1.765 -2.369 2.507
H -0.449 -2.309 3.683
H -0.620 1.700 -2.658
H 0.367 4.120 -2.288
H 2.456 4.053 -0.695

O=C(/C=C(/O)B(O)O)COC(F)(F)F, C5H6BF3O5:

Rotational constants (GHz): 1.631, 0.265, 0.238

20
C5H6BF3O5
O -0.099 0.815 -1.685
C 0.260 0.140 -0.720
C -0.410 0.011 0.553
C -1.565 0.631 0.911
O -2.009 0.364 2.154
B -2.498 1.640 0.099
O -2.305 2.075 -1.146
O -3.573 2.036 0.847
C 1.553 -0.621 -0.943
O 1.913 -1.379 0.213
C 3.047 -2.083 0.093
F 2.993 -2.969 -0.906
F 3.248 -2.736 1.221
F 4.108 -1.304 -0.142
H 0.053 -0.636 1.284
H -2.825 0.862 2.290
H -1.485 1.685 -1.525
H -4.147 2.645 0.379
H 1.409 -1.280 -1.798
H 2.331 0.105 -1.178

C=Cc1nc(S(=O)(=O)NC(C)(C)C)c(C)n1C(=O)O, C11H17N3O4S:

Rotational constants (GHz): 0.552, 0.241, 0.210

36
C11H17N3O4S
C 3.300 2.488 -0.171
C 3.362 1.183 0.111
C 2.285 0.280 -0.283
N 1.147 0.674 -0.781
C 0.404 -0.465 -0.987
S -1.190 -0.288 -1.708
O -0.978 0.090 -3.065
O -1.949 -1.450 -1.371
N -1.858 0.988 -0.977
C -2.416 1.002 0.400
C -2.527 2.477 0.764
C -3.801 0.366 0.380
C -1.519 0.293 1.412
C 1.062 -1.595 -0.609
C 0.642 -3.020 -0.683
N 2.303 -1.116 -0.147
C 3.387 -1.855 0.338
O 4.481 -1.408 0.546
O 3.054 -3.132 0.553
H 2.462 2.904 -0.711
H 4.097 3.148 0.135
H 4.207 0.764 0.628
H -1.385 1.836 -1.256
H -2.986 2.581 1.745
H -3.146 3.005 0.038
H -1.541 2.943 0.796
H -4.242 0.419 1.376
H -3.741 -0.676 0.076
H -4.446 0.894 -0.319
H -1.430 -0.768 1.183
H -0.525 0.738 1.430
H -1.959 0.388 2.405
H -0.339 -3.054 -1.144
H 0.584 -3.469 0.306
H 1.340 -3.607 -1.275
H 3.861 -3.558 0.865

CCOc1ccc(CC(=O)[C@H]2CNCCOC2)cc1, C15H21NO3:

Rotational constants (GHz): 0.599, 0.196, 0.165

40
C15H21NO3
C -3.057 5.112 -0.087
C -2.121 4.066 -0.638
O -1.163 3.783 0.372
C -0.225 2.841 0.098
C -0.118 2.162 -1.112
C 0.892 1.211 -1.277
C 1.793 0.925 -0.262
C 2.834 -0.157 -0.401
C 2.443 -1.338 0.467
O 3.129 -1.702 1.397
C 1.125 -2.028 0.153
C 1.334 -3.553 0.074
N 0.353 -4.258 -0.737
C -0.989 -4.333 -0.183
C -1.597 -3.028 0.308
O -0.914 -2.571 1.462
C 0.095 -1.615 1.223
C 1.670 1.620 0.947
C 0.679 2.566 1.128
H -3.548 4.746 0.812
H -3.819 5.355 -0.826
H -2.510 6.019 0.161
H -2.662 3.151 -0.895
H -1.613 4.428 -1.536
H -0.797 2.360 -1.927
H 0.969 0.690 -2.223
H 3.817 0.185 -0.083
H 2.890 -0.484 -1.442
H 0.782 -1.684 -0.827
H 1.332 -3.977 1.077
H 2.318 -3.750 -0.353
H 0.322 -3.849 -1.662
H -0.967 -5.016 0.669
H -1.640 -4.775 -0.939
H -2.634 -3.200 0.603
H -1.592 -2.262 -0.476
H -0.350 -0.653 0.944
H 0.603 -1.499 2.179
H 2.358 1.406 1.755
H 0.581 3.106 2.059